**Vibrations (calculated, gas phase, harmonic)**

**CO[C@]1(N)CSC[C@]2([Si](C)(C)C)NC[C@@H](C)[C@H](S(C)(=O)=O)[C@H]12, C14H30N2O3S2Si**

Harmonic vibrations (cm^-1): 38, 54, 68, 87, 97, 110, 120, 138, 154, 157, 163, 174, 178, 187, 190, 196, 210, 215, 224, 228, 241, 245, 257, 269, 277, 291, 318, 332, 339, 346, 348, 355, 373, 397, 426, 439, 453, 468, 487, 528, 543, 569, 581, 632, 684, 692, 695, 703, 708, 731, 758, 763, 768, 771, 784, 820, 838, 860, 864, 866, 874, 876, 908, 930, 941, 965, 977, 986, 994, 1012, 1027, 1060, 1081, 1096, 1111, 1119, 1141, 1151, 1158, 1167, 1183, 1186, 1223, 1233, 1245, 1264, 1276, 1283, 1285, 1288, 1292, 1296, 1307, 1315, 1341, 1347, 1353, 1354, 1374, 1392, 1408, 1416, 1454, 1457, 1459, 1461, 1464, 1466, 1468, 1473, 1474, 1478, 1484, 1491, 1504, 1508, 1513, 1527, 1530, 1658, 3018, 3024, 3024, 3025, 3025, 3033, 3039, 3043, 3055, 3065, 3076, 3083, 3093, 3096, 3098, 3105, 3106, 3108, 3110, 3111, 3112, 3123, 3124, 3132, 3141, 3165, 3195, 3497, 3526, 3584
Zero-point energy: 1165.4 kJ/mol
Entropy at 298.15 K (vibrations below 60 cm^-1 counted as 60): 698.0 J/(mol K)
Rotational constants (GHz): 0.299, 0.227, 0.184

**CO[C@]1(N)CSC[C@]2([Si](C)(C)C)NC[C@@H](C)[C@H](S(C)(=O)=O)[C@@H]12, C14H30N2O3S2Si**

Harmonic vibrations (cm^-1): 52, 63, 72, 97, 118, 126, 139, 164, 166, 169, 190, 193, 200, 203, 214, 217, 221, 226, 231, 239, 245, 252, 262, 264, 276, 297, 300, 317, 336, 349, 354, 366, 374, 391, 409, 423, 446, 481, 492, 504, 549, 559, 578, 622, 626, 665, 682, 689, 694, 720, 762, 783, 790, 802, 815, 832, 839, 849, 856, 862, 864, 870, 905, 932, 938, 954, 968, 975, 984, 1013, 1032, 1048, 1092, 1101, 1110, 1118, 1138, 1153, 1168, 1175, 1182, 1186, 1212, 1221, 1234, 1258, 1281, 1282, 1285, 1289, 1296, 1305, 1317, 1326, 1330, 1346, 1347, 1372, 1379, 1398, 1407, 1430, 1454, 1455, 1458, 1460, 1466, 1468, 1475, 1477, 1477, 1480, 1482, 1492, 1500, 1504, 1506, 1513, 1514, 1668, 2942, 3008, 3017, 3019, 3019, 3022, 3024, 3028, 3044, 3051, 3062, 3072, 3074, 3091, 3094, 3097, 3098, 3107, 3108, 3110, 3119, 3122, 3132, 3153, 3156, 3162, 3192, 3494, 3520, 3592
Zero-point energy: 1165.2 kJ/mol
Entropy at 298.15 K (vibrations below 60 cm^-1 counted as 60): 684.3 J/(mol K)
Rotational constants (GHz): 0.316, 0.229, 0.175

**CO[C@]1(N)CSC[C@]2([Si](C)(C)C)NC[C@@H](C)[C@@H](S(C)(=O)=O)[C@H]12, C14H30N2O3S2Si**

Harmonic vibrations (cm^-1): 34, 42, 53, 73, 89, 106, 120, 130, 148, 155, 168, 171, 179, 184, 188, 193, 195, 210, 220, 226, 231, 239, 247, 252, 268, 281, 294, 315, 326, 329, 343, 360, 368, 373, 408, 421, 436, 464, 491, 510, 564, 584, 593, 641, 650, 686, 695, 701, 738, 754, 758, 768, 770, 781, 801, 812, 819, 843, 853, 861, 867, 871, 898, 914, 933, 960, 968, 976, 983, 1010, 1025, 1051, 1079, 1085, 1104, 1131, 1137, 1159, 1165, 1180, 1182, 1205, 1213, 1221, 1235, 1254, 1269, 1275, 1290, 1294, 1299, 1300, 1304, 1327, 1345, 1350, 1357, 1368, 1388, 1400, 1411, 1425, 1450, 1456, 1456, 1458, 1460, 1462, 1468, 1468, 1473, 1482, 1494, 1502, 1507, 1508, 1512, 1527, 1536, 1648, 3020, 3025, 3026, 3028, 3030, 3031, 3040, 3041, 3053, 3060, 3068, 3080, 3089, 3097, 3102, 3105, 3105, 3105, 3106, 3109, 3122, 3123, 3138, 3142, 3154, 3172, 3190, 3510, 3510, 3603
Zero-point energy: 1163.8 kJ/mol
Entropy at 298.15 K (vibrations below 60 cm^-1 counted as 60): 707.9 J/(mol K)
Rotational constants (GHz): 0.296, 0.219, 0.189

**C#CN1CC[C@H](S(C)(=O)=O)C1, C7H11NO2S**

Harmonic vibrations (cm^-1): 52, 61, 102, 145, 189, 201, 221, 253, 312, 329, 417, 431, 451, 509, 530, 542, 562, 642, 666, 712, 781, 844, 886, 935, 971, 975, 999, 1014, 1077, 1109, 1160, 1175, 1180, 1199, 1232, 1274, 1297, 1308, 1335, 1358, 1358, 1371, 1390, 1451, 1458, 1509, 1520, 1534, 2193, 3002, 3003, 3067, 3088, 3096, 3120, 3121, 3140, 3170, 3185, 3472
Zero-point energy: 464.6 kJ/mol
Entropy at 298.15 K (vibrations below 60 cm^-1 counted as 60): 439.5 J/(mol K)
Rotational constants (GHz): 2.029, 0.634, 0.574

**CS(=O)(=O)[C@H]1CNCSC1, C5H11NO2S2**

Harmonic vibrations (cm^-1): 47, 100, 155, 189, 197, 234, 257, 302, 340, 359, 370, 437, 493, 505, 548, 682, 741, 765, 776, 839, 854, 880, 923, 967, 981, 1010, 1094, 1104, 1147, 1174, 1183, 1210, 1278, 1284, 1313, 1333, 1352, 1365, 1376, 1392, 1460, 1465, 1471, 1477, 1499, 1508, 3050, 3055, 3059, 3063, 3064, 3118, 3130, 3132, 3166, 3179, 3530
Zero-point energy: 448.5 kJ/mol
Entropy at 298.15 K (vibrations below 60 cm^-1 counted as 60): 420.6 J/(mol K)
Rotational constants (GHz): 1.976, 0.649, 0.559